# Computed tautomers (isolated molecules, 298.15 K, ±1.4 to 3 kJ/mol)

| tautomer A | tautomer B | ΔH (A to B) (kJ/mol) | ΔG (A to B) (kJ/mol) | B at equilibrium (%) |
| --- | --- | --- | --- | --- |
| NC1=CC(S)CCC1O | NC1CC(S)CCC1=O | -34 | -37 | >99 |
| NC1=C(O)CCC(S)C1 | NC1CC(S)CCC1=O | -21 | -24 | >99 |
| NC1CC(S)CC=C1O | NC1CC(S)CCC1=O | -33 | -38 | >99 |
| N=C1CC(S)CCC1O | NC1CC(S)CCC1=O | -16 | -19 | >99 |
| CC(S)CC=CO | CC(S)CCC=O | -30 | -33 | >99 |
| COC(=O)CS(=O)(=O)NCC(=N)O | COC(=O)CS(=O)(=O)NCC(N)=O | -53 | -52 | >99 |
| COC(=O)CS(=O)(=O)NC=C(N)O | COC(=O)CS(=O)(=O)NCC(N)=O | -82 | -81 | >99 |
| COC(O)=CS(=O)(=O)NCC(N)=O | COC(=O)CS(=O)(=O)NCC(N)=O | -71 | -69 | >99 |
| COC(O)=CS(=O)(=O)NCC(=N)O | COC(=O)CS(=O)(=O)NCC(N)=O | -123 | -123 | >99 |
| CS(=O)(=O)c1nc2cc(F)ccc2[nH]1 | CS(=O)(=O)c1nc2ccc(F)cc2[nH]1 | -1 | -1 | 58 |
| O=Cc1cccc(C(O)=CCO)c1 | O=Cc1cccc(C(=O)CCO)c1 | -42 | -42 | >99 |
| C#Cc1nnn(C=C(O)c2cnsc2C(=O)OC)n1 | C#Cc1nnn(CC(=O)c2cnsc2C(=O)OC)n1 | -17 | -18 | >99 |
| CC1CCCC(=[N+]([O-])O)O1 | CC1CCCC([N+](=O)[O-])O1 | -60 | -58 | >99 |